Bond strengths (computed, gas phase, 298.15 K, ±0.6 kcal/mol):

**OCn1nnnc1Cl**

bond,radicals formed,bond dissociation enthalpy (kcal/mol)
C-O,hydroxyl radical ([OH]) + [CH2]n1nnnc1Cl,91.9
C-N,[CH2]O + ClC1=NN=N[N]1,93.2
C-Cl,OCn1[c]nnn1 + chlorine atom ([Cl]),100.6
O-H,[O]Cn1nnnc1Cl + hydrogen atom ([H]),107.9
C-H,O[CH]n1nnnc1Cl + hydrogen atom ([H]),93.5

**ON(C#Cc1ccnc2cnncc12)C1CC1**

bond,radicals formed,bond dissociation enthalpy (kcal/mol)
N-O,hydroxyl radical ([OH]) + C(#Cc1ccnc2cnncc12)[N]C1CC1,40.9
C-N,O[N]C1CC1 + [C]#Cc1ccnc2cnncc12,98.6
C-C,[C]#CN(O)C1CC1 + [c]1ccnc2cnncc12,121.8
C-N,O[N]C#Cc1ccnc2cnncc12 + [CH]1CC1,70.7
O-H,[O]N(C#Cc1ccnc2cnncc12)C1CC1 + hydrogen atom ([H]),75.8
C-H,ON(C#Cc1[c]cnc2cnncc12)C1CC1 + hydrogen atom ([H]),114.7
C-H,ON(C#Cc1c[c]nc2cnncc12)C1CC1 + hydrogen atom ([H]),107.1
C-H,ON(C#Cc1ccnc2[c]nncc12)C1CC1 + hydrogen atom ([H]),108.7
C-H,ON(C#Cc1ccnc2cnn[c]c12)C1CC1 + hydrogen atom ([H]),107.3
C-H,ON(C#Cc1ccnc2cnncc12)[C]1CC1 + hydrogen atom ([H]),104.2
C-H,ON(C#Cc1ccnc2cnncc12)C1[CH]C1 + hydrogen atom ([H]),110.1